**Conformers, calculated (gas phase, atoms numbered as in the SMILES, hydrogens last, ±0.4 kJ/mol)**

CN[C@H]1CN(C(C)C)C[C@H](/N=C/c2onnc2C#N)[C@@H]1NO:

conformer,shape,energy above the lowest (kJ/mol)
1,C1-N2-C3-C4 -49°; C4-N5-C6-C7 70°; C9-C10-N11-C12 -25°; N11-C12-C13-O14 -172°; C10-C20-N21-O22 65°; N2 on C3 equatorial; C6 on N5 equatorial; N11 on C10 axial; N21 on C20 equatorial; hydrogen bond O22-H···N19 2.30 Å,0.00
2,C1-N2-C3-C4 53°; C4-N5-C6-C7 163°; C9-C10-N11-C12 124°; N11-C12-C13-O14 171°; C10-C20-N21-O22 88°; N2 on C3 axial; C6 on N5 equatorial; N11 on C10 equatorial; N21 on C20 axial,2.76
3,C1-N2-C3-C4 -175°; C4-N5-C6-C7 69°; C9-C10-N11-C12 129°; N11-C12-C13-O14 1°; C10-C20-N21-O22 86°; N2 on C3 axial; C6 on N5 equatorial; N11 on C10 equatorial; N21 on C20 axial,7.31
4,C1-N2-C3-C4 140°; C4-N5-C6-C7 -73°; C9-C10-N11-C12 -23°; N11-C12-C13-O14 -2°; C10-C20-N21-O22 58°; N2 on C3 equatorial; C6 on N5 equatorial; N11 on C10 axial; N21 on C20 equatorial,12.64
5,C1-N2-C3-C4 155°; C4-N5-C6-C7 -67°; C9-C10-N11-C12 -131°; N11-C12-C13-O14 171°; C10-C20-N21-O22 176°; hydrogen bond N21-H···N5 2.29 Å,16.89

CN[C@H]1CN(C(C)C)C[C@H](/N=C\c2onnc2C#N)[C@@H]1NO:

conformer,shape,energy above the lowest (kJ/mol)
1,C1-N2-C3-C4 -49°; C4-N5-C6-C7 -175°; C9-C10-N11-C12 152°; N11-C12-C13-O14 -10°; C10-C20-N21-O22 89°,0.00
2,C1-N2-C3-C4 62°; C4-N5-C6-C7 -54°; C9-C10-N11-C12 85°; N11-C12-C13-O14 -7°; C10-C20-N21-O22 47°; N2 on C3 equatorial; C6 on N5 equatorial; N11 on C10 axial; N21 on C20 equatorial,0.11
3,C1-N2-C3-C4 -76°; C4-N5-C6-C7 -45°; C9-C10-N11-C12 87°; N11-C12-C13-O14 -7°; C10-C20-N21-O22 54°; N2 on C3 equatorial; C6 on N5 axial; N11 on C10 axial; N21 on C20 equatorial,6.52
4,C1-N2-C3-C4 148°; C4-N5-C6-C7 71°; C9-C10-N11-C12 109°; N11-C12-C13-O14 -141°; C10-C20-N21-O22 -53°; N2 on C3 equatorial; C6 on N5 equatorial; N11 on C10 axial; N21 on C20 equatorial; hydrogen bond N21-H···N19 2.24 Å,8.10
5,C1-N2-C3-C4 77°; C4-N5-C6-C7 77°; C9-C10-N11-C12 163°; N11-C12-C13-O14 -5°; C10-C20-N21-O22 -68°,11.15

CN[C@H]1CN(C(C)C)C[C@@H](/N=C/c2onnc2C#N)[C@H]1NO:

conformer,shape,energy above the lowest (kJ/mol)
1,C1-N2-C3-C4 169°; C4-N5-C6-C7 -163°; C9-C10-N11-C12 -125°; N11-C12-C13-O14 -172°; C10-C20-N21-O22 -91°; N2 on C3 equatorial; C6 on N5 equatorial; N11 on C10 equatorial; N21 on C20 axial; hydrogen bond N21-H···N2 2.23 Å,0.00
2,C1-N2-C3-C4 168°; C4-N5-C6-C7 -165°; C9-C10-N11-C12 -123°; N11-C12-C13-O14 1°; C10-C20-N21-O22 -88°; N2 on C3 equatorial; C6 on N5 equatorial; N11 on C10 equatorial; N21 on C20 axial; hydrogen bond N21-H···N2 2.25 Å,7.84
3,C1-N2-C3-C4 93°; C4-N5-C6-C7 -69°; C9-C10-N11-C12 -130°; N11-C12-C13-O14 -171°; C10-C20-N21-O22 -82°; N2 on C3 equatorial; C6 on N5 equatorial; N11 on C10 equatorial; N21 on C20 axial; hydrogen bond N21-H···N2 2.29 Å,10.47
4,C1-N2-C3-C4 71°; C4-N5-C6-C7 70°; C9-C10-N11-C12 -117°; N11-C12-C13-O14 -178°; C10-C20-N21-O22 -159°; N2 on C3 equatorial; C6 on N5 equatorial; N11 on C10 equatorial; N21 on C20 axial; hydrogen bond O22-H···N2 2.26 Å,10.53
5,C1-N2-C3-C4 168°; C4-N5-C6-C7 56°; C9-C10-N11-C12 -118°; N11-C12-C13-O14 -176°; C10-C20-N21-O22 -147°; N2 on C3 equatorial; C6 on N5 equatorial; N11 on C10 equatorial; N21 on C20 axial; hydrogen bond N21-H···N11 2.23 Å,13.41

NC(=O)Nc1ccncc1:

conformer,shape,energy above the lowest (kJ/mol)
1,H11-N1-C2-O3 149°; N1-C2-N4-C5 -180°; C2-N4-C5-C6 -9°,0.00
2,H11-N1-C2-O3 -153°; N1-C2-N4-C5 5°; C2-N4-C5-C6 -152°,3.86

CC(=O)NC[C@H](OC(C)=O)C(=O)NCN:

conformer,shape,energy above the lowest (kJ/mol)
1,C1-C2-N4-C5 179°; C2-N4-C5-C6 -70°; N4-C5-C6-O7 -101°; C5-C6-O7-C8 167°; C6-O7-C8-C9 170°; hydrogen bond N13-H···O3 2.08 Å,0.00
2,C1-C2-N4-C5 178°; C2-N4-C5-C6 146°; N4-C5-C6-O7 -174°; C5-C6-O7-C8 146°; C6-O7-C8-C9 -176°; hydrogen bond N4-H···O12 2.10 Å,6.15
3,C1-C2-N4-C5 171°; C2-N4-C5-C6 -90°; N4-C5-C6-O7 77°; C5-C6-O7-C8 -78°; C6-O7-C8-C9 165°,13.06

O=S(=O)(N[C@H]1CCCN1)[C@H]1NC[C@@H]2CCSCC[C@H]21:

conformer,shape,energy above the lowest (kJ/mol)
1,O1-S2-N4-C5 146°; S2-N4-C5-C6 166°; O1-S2-C10-N11 -84°,0.00
2,O1-S2-N4-C5 -41°; S2-N4-C5-C6 170°; O1-S2-C10-N11 157°,2.72
3,O1-S2-N4-C5 -172°; S2-N4-C5-C6 92°; O1-S2-C10-N11 -63°,6.64
4,O1-S2-N4-C5 10°; S2-N4-C5-C6 77°; O1-S2-C10-N11 -80°,11.79
5,O1-S2-N4-C5 -141°; S2-N4-C5-C6 -57°; O1-S2-C10-N11 -62°; hydrogen bond N9-H···O3 2.28 Å,12.78